Isomers of C8H8O2, calculated (gas phase, 298.15 K, machine-learned potential, ±0.8 kJ/mol):

{"isomer": "C#CC/C=C/C(=O)CC=O", "delta_h_relative_to_the_lowest_isomer_listed_kj_per_mol": 0}
{"isomer": "C#CC/C=C\\C(=O)CC=O", "delta_h_relative_to_the_lowest_isomer_listed_kj_per_mol": 11}